Reaction enthalpies from bond strengths (computed, gas phase, 298.15 K, bond dissociation enthalpies in kcal/mol, from a machine-learned potential, ±0.5 kcal/mol)

COC(=O)c1cccnc1C + [H][H] → CO + Cc1ncccc1C=O; broken O-C in COC(=O)c1cccnc1C 99.1, H-H in [H][H] 104.1; formed O-H in CO 104.7, C-H in Cc1ncccc1C=O 90.0; ΔH 203.2 - 194.7 = 8.5 kcal/mol